Bonds broken and formed (computed, gas phase, 298.15 K, bond dissociation enthalpies in kcal/mol, ±0.6 kcal/mol)

O=C(COC(F)(F)F)Nc1ccccn1 + S → FC(F)(F)OCS + O=CNc1ccccn1: ΔH 10.2 kcal/mol
  broken: C-C in O=C(COC(F)(F)F)Nc1ccccn1 87.1, S-H in S 90.9
  formed: C-S in FC(F)(F)OCS 73.4, C-H in O=CNc1ccccn1 94.4